**Acidities, calculated (gas phase, 298.15 K, machine-learned potential, ±2 kJ/mol)**

**CC(=O)C=CC(O)CN**

ion formed            atom  deprotonation enthalpy (kJ/mol)
[CH2-]C(=O)C=CC(O)CN  C     1462
CC(=O)C=CC([O-])CN    O     1503
CC(=O)C=CC(O)C[NH-]   N     1553

**CN(C)C1CC(N)CCC1=O**

ion formed              atom  deprotonation enthalpy (kJ/mol)
CN(C)[C-]1CC(N)CCC1=O   C     1514
CN(C)C1CC(N)C[CH-]C1=O  C     1523
CN(C)C1CC([NH-])CCC1=O  N     1606